## Calculated electron affinities of radicals (gas phase, 298.15 K, from a machine-learned potential, ±0.5 kcal/mol)

{"radical": "[C]#CCC(C=C)OC=N", "anion": "[C-]#CCC(C=C)OC=N", "electron_affinity_kcal_per_mol": 71.7}